# Tautomers, computed (isolated molecules, 298.15 K, ±2 kJ/mol)

{"tautomer_a": "CC(C)(C)N1CC(C(F)(F)F)C=C1O", "tautomer_b": "CC(C)(C)N1CC(C(F)(F)F)CC1=O", "delta_h_a_to_b_kj_per_mol": -113, "delta_g_a_to_b_kj_per_mol": -113}
{"tautomer_a": "CC(=O)OCOC=C(O)O", "tautomer_b": "CC(=O)OCOCC(=O)O", "delta_h_a_to_b_kj_per_mol": -94, "delta_g_a_to_b_kj_per_mol": -93}
{"tautomer_a": "C=C(O)OCOC=C(O)O", "tautomer_b": "CC(=O)OCOCC(=O)O", "delta_h_a_to_b_kj_per_mol": -211, "delta_g_a_to_b_kj_per_mol": -213}
{"tautomer_a": "C=C(O)OCOCC(=O)O", "tautomer_b": "CC(=O)OCOCC(=O)O", "delta_h_a_to_b_kj_per_mol": -102, "delta_g_a_to_b_kj_per_mol": -105}
{"tautomer_a": "C=C(O)NN1CC(C(C)C)C=C1O", "tautomer_b": "CC(=O)NN1CC(C(C)C)CC1=O", "delta_h_a_to_b_kj_per_mol": -190, "delta_g_a_to_b_kj_per_mol": -194}
{"tautomer_a": "CC(O)=NN1CC(C(C)C)CC1=O", "tautomer_b": "CC(=O)NN1CC(C(C)C)CC1=O", "delta_h_a_to_b_kj_per_mol": -13, "delta_g_a_to_b_kj_per_mol": -18}
{"tautomer_a": "CC(=O)NN1CC(C(C)C)C=C1O", "tautomer_b": "CC(=O)NN1CC(C(C)C)CC1=O", "delta_h_a_to_b_kj_per_mol": -105, "delta_g_a_to_b_kj_per_mol": -106}
{"tautomer_a": "CC(O)=NN1CC(C(C)C)C=C1O", "tautomer_b": "CC(=O)NN1CC(C(C)C)CC1=O", "delta_h_a_to_b_kj_per_mol": -124, "delta_g_a_to_b_kj_per_mol": -127}
{"tautomer_a": "C=C(O)C(F)CC(C)C", "tautomer_b": "CC(=O)C(F)CC(C)C", "delta_h_a_to_b_kj_per_mol": -48, "delta_g_a_to_b_kj_per_mol": -50}
{"tautomer_a": "CC(O)=C(F)CC(C)C", "tautomer_b": "CC(=O)C(F)CC(C)C", "delta_h_a_to_b_kj_per_mol": -37, "delta_g_a_to_b_kj_per_mol": -38}
{"tautomer_a": "CC(=CC(=N)O)S(C)(=O)=O", "tautomer_b": "CC(=CC(N)=O)S(C)(=O)=O", "delta_h_a_to_b_kj_per_mol": -52, "delta_g_a_to_b_kj_per_mol": -53}
{"tautomer_a": "OB(O)C(NF)=C(O)O", "tautomer_b": "O=C(O)C(NF)B(O)O", "delta_h_a_to_b_kj_per_mol": -37, "delta_g_a_to_b_kj_per_mol": -41}
{"tautomer_a": "CC(C)(C)c1ccc2c(c1)N=CC2=[N+]([O-])O", "tautomer_b": "CC(C)(C)c1ccc2c([N+](=O)[O-])c[nH]c2c1", "delta_h_a_to_b_kj_per_mol": -69, "delta_g_a_to_b_kj_per_mol": -68}
{"tautomer_a": "CC(C)(C)c1ccc2c(c1)N=CC2[N+](=O)[O-]", "tautomer_b": "CC(C)(C)c1ccc2c([N+](=O)[O-])c[nH]c2c1", "delta_h_a_to_b_kj_per_mol": -64, "delta_g_a_to_b_kj_per_mol": -62}